Conformers of CP(C)[C@@H]1C(=O)N[C@@H]1S, computed (isolated molecules, atoms numbered as in the SMILES, hydrogens last, ±0.1 kcal/mol)

conformer: shape, ΔE (kcal/mol)
1: C1-P2-C4-C5 -73°; N7-C8-S9-H19 -61°, 0.00
2: C1-P2-C4-C5 25°; N7-C8-S9-H19 77°, 1.42
3: C1-P2-C4-C5 -72°; N7-C8-S9-H19 99°, 1.57
4: C1-P2-C4-C5 24°; N7-C8-S9-H19 -94°, 1.87